# Bond lengths and angles (calculated, isolated molecules, atoms numbered as in the SMILES, hydrogens last)

## CC(=O)NO

bond: length (Å)
- C1-C2: 1.499
- C2=O3: 1.222
- C2-N4: 1.361
- N4-O5: 1.394
- C1-H6: 1.088
- C1-H7: 1.087
- C1-H8: 1.088
- N4-H9: 1.006
- O5-H10: 0.977

angle: value (degrees)
- C1-C2-O3: 124.4
- C1-C2-N4: 115.8
- O3-C2-N4: 119.8
- C2-N4-O5: 114.9

## COC(=O)CC(=O)NO

bond: length (Å)
- C1-O2: 1.436
- O2-C3: 1.333
- C3=O4: 1.209
- C3-C5: 1.507
- C5-C6: 1.512
- C6=O7: 1.226
- C6-N8: 1.343
- N8-O9: 1.389
- C1-H10: 1.086
- C1-H11: 1.086
- C1-H12: 1.083
- C5-H13: 1.087
- C5-H14: 1.092
- N8-H15: 1.010
- O9-H16: 0.976

angle: value (degrees)
- C1-O2-C3: 114.8
- O2-C3-O4: 123.3
- O2-C3-C5: 110.2
- O4-C3-C5: 126.6
- C3-C5-C6: 117.9
- C5-C6-O7: 121.4
- C5-C6-N8: 117.6
- O7-C6-N8: 120.9
- C6-N8-O9: 115.7

## CP(C)CC(=O)NO

bond: length (Å)
- C1-P2: 1.835
- P2-C3: 1.832
- P2-C4: 1.867
- C4-C5: 1.494
- C5=O6: 1.225
- C5-N7: 1.366
- N7-O8: 1.396
- C1-H9: 1.091
- C1-H10: 1.089
- C1-H11: 1.090
- C3-H12: 1.090
- C3-H13: 1.089
- C3-H14: 1.090
- C4-H15: 1.090
- C4-H16: 1.091
- N7-H17: 1.007
- O8-H18: 0.977

angle: value (degrees)
- C1-P2-C3: 99.5
- C1-P2-C4: 100.8
- C3-P2-C4: 100.4
- P2-C4-C5: 114.6
- C4-C5-O6: 125.1
- C4-C5-N7: 115.3
- O6-C5-N7: 119.4
- C5-N7-O8: 114.5

## N#CCC(=O)NO

bond: length (Å)
- N1#C2: 1.156
- C2-C3: 1.459
- C3-C4: 1.518
- C4=O5: 1.222
- C4-N6: 1.339
- N6-O7: 1.383
- C3-H8: 1.088
- C3-H9: 1.089
- N6-H10: 1.005
- O7-H11: 0.976

angle: value (degrees)
- N1-C2-C3: 176.3
- C2-C3-C4: 113.7
- C3-C4-O5: 121.7
- C3-C4-N6: 117.1
- O5-C4-N6: 121.2
- C4-N6-O7: 116.6

## O=C(CB(O)O)NO

bond: length (Å)
- O1=C2: 1.222
- C2-C3: 1.499
- C3-B4: 1.587
- B4-O5: 1.363
- B4-O6: 1.351
- C2-N7: 1.377
- N7-O8: 1.401
- C3-H9: 1.095
- C3-H10: 1.089
- O5-H11: 0.960
- O6-H12: 0.971
- N7-H13: 1.010
- O8-H14: 0.961

angle: value (degrees)
- O1-C2-C3: 124.5
- O1-C2-N7: 117.9
- C3-C2-N7: 117.6
- C2-C3-B4: 114.7
- C3-B4-O5: 116.5
- C3-B4-O6: 123.3
- O5-B4-O6: 120.2
- C2-N7-O8: 117.2